## Tautomeric equilibria, calculated (gas phase, 298.15 K, from a machine-learned potential, ±1.7 kJ/mol)

tautomer A: tautomer B; ΔH (A to B) (kJ/mol); ΔG (A to B) (kJ/mol)
CP(C)c1cn[nH]c1OC(F)(F)F: CP(C)c1c[nH]nc1OC(F)(F)F; -15.4; -14.8
C=CCCN(C)c1cnnc(SC)c1N: C=CCCN(C)c1c[nH]nc(SC)c1=N; 53.2; 52.3
CC#CC(=O)C(=O)CC: C=CC(O)C(=O)C#CC; 46.6; 49.6
CC#CC(=O)C(=O)CC: C=CC(O)=C(O)C#CC; 47.0; 49.1
CC#CC(=O)C(=O)CC: C=CC(=O)C(O)C#CC; 46.3; 48.5
CC#CC(=O)C(=O)CC: CC#CC(=O)C(O)=CC; -1.6; 0.5